Conformers (calculated, gas phase, atoms numbered as in the SMILES, hydrogens last, machine-learned potential, ±0.1 kcal/mol)

**COC(=O)[C@H](c1ccsc1F)[Si](C)(C)C**

| conformer | shape | ΔE (kcal/mol) |
| --- | --- | --- |
| 1 | C1-O2-C3-O4 2°; O2-C3-C5-C6 -141°; C3-C5-C6-C7 -39°; C3-C5-Si12-C13 70° | 0.00 |
| 2 | C1-O2-C3-O4 1°; O2-C3-C5-C6 -162°; C3-C5-C6-C7 113°; C3-C5-Si12-C13 149° | 2.50 |
| 3 | C1-O2-C3-O4 -1°; O2-C3-C5-C6 25°; C3-C5-C6-C7 107°; C3-C5-Si12-C13 157° | 2.70 |

**COC(=O)[C@]1(B(O)O)CC[C@@H]2c3cnccc3[C@@H]2C1**

| conformer | shape | ΔE (kcal/mol) |
| --- | --- | --- |
| 1 | C1-O2-C3-O4 0°; O2-C3-C5-B6 154°; C3-C5-B6-O7 -163°; C5-B6-O7-H23 -177°; C5-B6-O8-H24 -5°; hydrogen bond O8-H···O4 1.84 Å | 0.00 |
| 2 | C1-O2-C3-O4 -1°; O2-C3-C5-B6 -119°; C3-C5-B6-O7 -37°; C5-B6-O7-H23 6°; C5-B6-O8-H24 176°; hydrogen bond O7-H···O4 1.98 Å | 0.67 |
| 3 | C1-O2-C3-O4 2°; O2-C3-C5-B6 -68°; C3-C5-B6-O7 -144°; C5-B6-O7-H23 -176°; C5-B6-O8-H24 -4° | 0.93 |
| 4 | C1-O2-C3-O4 -1°; O2-C3-C5-B6 -119°; C3-C5-B6-O7 -42°; C5-B6-O7-H23 8°; C5-B6-O8-H24 -2°; hydrogen bond O7-H···O4 2.01 Å | 4.59 |

**COC(=O)[C@]1(B(O)OC(N)=O)CCCO[C@H]1O**

| conformer | shape | ΔE (kcal/mol) |
| --- | --- | --- |
| 1 | C1-O2-C3-O4 -1°; O2-C3-C5-B6 -85°; C3-C5-B6-O7 55°; C5-B6-O7-H21 178°; C5-B6-O8-C9 -178°; C3 on C5 axial; B6 on C5 equatorial; O17 on C16 axial; hydrogen bond O7-H···O11 1.83 Å | 0.00 |
| 2 | C1-O2-C3-O4 0°; O2-C3-C5-B6 3°; C3-C5-B6-O7 90°; C5-B6-O7-H21 1°; C5-B6-O8-C9 177°; C3 on C5 equatorial; B6 on C5 axial; O17 on C16 equatorial; hydrogen bond O7-H···O17 1.86 Å; hydrogen bond N10-H···O7 1.94 Å | 2.82 |
| 3 | C1-O2-C3-O4 2°; O2-C3-C5-B6 76°; C3-C5-B6-O7 39°; C5-B6-O7-H21 178°; C5-B6-O8-C9 -178°; C3 on C5 axial; B6 on C5 equatorial; O17 on C16 axial; hydrogen bond O7-H···O11 1.84 Å | 4.17 |
| 4 | C1-O2-C3-O4 -4°; O2-C3-C5-B6 -78°; C3-C5-B6-O7 8°; C5-B6-O7-H21 179°; C5-B6-O8-C9 -173°; hydrogen bond O7-H···O11 1.84 Å | 6.25 |
| 5 | C1-O2-C3-O4 -1°; O2-C3-C5-B6 -88°; C3-C5-B6-O7 -115°; C5-B6-O7-H21 -1°; C5-B6-O8-C9 177°; C3 on C5 axial; B6 on C5 equatorial; O17 on C16 axial; hydrogen bond N10-H···O7 1.98 Å | 6.83 |

**COC(=O)[C@]1(Br)[C@H](N)[C@H](NC2CCCC2)[C@H]1C#N**

| conformer | shape | ΔE (kcal/mol) |
| --- | --- | --- |
| 1 | C1-O2-C3-O4 2°; O2-C3-C5-Br6 -90°; C5-C7-N8-H23 107°; C7-C9-N10-C11 171°; C9-N10-C11-C12 72°; hydrogen bond N8-H···O4 2.06 Å | 0.00 |
| 2 | C1-O2-C3-O4 -2°; O2-C3-C5-Br6 -93°; C5-C7-N8-H23 72°; C7-C9-N10-C11 -176°; C9-N10-C11-C12 -66° | 0.17 |
| 3 | C1-O2-C3-O4 -2°; O2-C3-C5-Br6 -94°; C5-C7-N8-H23 75°; C7-C9-N10-C11 168°; C9-N10-C11-C12 -175° | 0.29 |
| 4 | C1-O2-C3-O4 2°; O2-C3-C5-Br6 -92°; C5-C7-N8-H23 -17°; C7-C9-N10-C11 -179°; C9-N10-C11-C12 -66°; hydrogen bond N8-H···O4 2.09 Å | 0.39 |

**COC(=O)[C@]1(Br)[C@H](N)[C@@H](NC2CCCC2)[C@H]1C#N**

| conformer | shape | ΔE (kcal/mol) |
| --- | --- | --- |
| 1 | C1-O2-C3-O4 -3°; O2-C3-C5-Br6 -79°; C5-C7-N8-H23 -31°; C7-C9-N10-C11 -166°; C9-N10-C11-C12 177°; hydrogen bond N8-H···O4 2.16 Å | 0.00 |
| 2 | C1-O2-C3-O4 -2°; O2-C3-C5-Br6 -96°; C5-C7-N8-H23 -166°; C7-C9-N10-C11 -175°; C9-N10-C11-C12 83° | 0.12 |
| 3 | C1-O2-C3-O4 4°; O2-C3-C5-Br6 -149°; C5-C7-N8-H23 75°; C7-C9-N10-C11 -170°; C9-N10-C11-C12 179° | 0.23 |
| 4 | C1-O2-C3-O4 -2°; O2-C3-C5-Br6 -96°; C5-C7-N8-H23 -165°; C7-C9-N10-C11 -175°; C9-N10-C11-C12 -171° | 0.43 |
| 5 | C1-O2-C3-O4 -3°; O2-C3-C5-Br6 47°; C5-C7-N8-H23 62°; C7-C9-N10-C11 -77°; C9-N10-C11-C12 70° | 0.72 |

**COC(=O)[C@]1(Br)[C@@H](C#N)[C@H](NC2CCCC2)[C@H]1N**

| conformer | shape | ΔE (kcal/mol) |
| --- | --- | --- |
| 1 | C1-O2-C3-O4 3°; O2-C3-C5-Br6 83°; C7-C10-N11-C12 77°; C10-N11-C12-C13 58°; C10-C17-N18-H35 -174° | 0.00 |
| 2 | C1-O2-C3-O4 -3°; O2-C3-C5-Br6 -68°; C7-C10-N11-C12 91°; C10-N11-C12-C13 168°; C10-C17-N18-H35 -175° | 0.01 |
| 3 | C1-O2-C3-O4 -2°; O2-C3-C5-Br6 -48°; C7-C10-N11-C12 178°; C10-N11-C12-C13 177°; C10-C17-N18-H35 -179° | 0.96 |
| 4 | C1-O2-C3-O4 -3°; O2-C3-C5-Br6 -64°; C7-C10-N11-C12 179°; C10-N11-C12-C13 86°; C10-C17-N18-H35 62° | 1.02 |
| 5 | C1-O2-C3-O4 2°; O2-C3-C5-Br6 81°; C7-C10-N11-C12 82°; C10-N11-C12-C13 39°; C10-C17-N18-H35 -174° | 1.51 |